## Enthalpies of isomers of C7H13ClS, computed (gas phase, 298.15 K, ±0.4 kcal/mol)

isomer	enthalpy above the lowest of these (kcal/mol)
C[C@@H]1CCCS[C@@H]1CCl	0.0
CC(C)(C)CC(=S)CCl	14.4
S[C@@H](Cl)CCC1CCC1	24.0